# Computed vibrations (isolated molecules, harmonic)

## COC(=O)[C@@H]1C[C@@H]2[C@@H]1SC[C@H](C(N)=O)C[C@@H]2C, C12H19NO3S

Vibrational wavenumbers, cm⁻¹: 27, 40, 51, 63, 91, 96, 127, 142, 153, 172, 193, 197, 232, 237, 249, 287, 326, 337, 352, 358, 388, 438, 474, 520, 530, 575, 615, 631, 664, 711, 724, 805, 813, 852, 861, 876, 895, 933, 943, 955, 982, 991, 997, 1013, 1045, 1077, 1087, 1096, 1113, 1125, 1142, 1167, 1185, 1204, 1210, 1214, 1227, 1242, 1250, 1256, 1267, 1285, 1294, 1300, 1327, 1338, 1376, 1384, 1391, 1405, 1418, 1427, 1472, 1478, 1483, 1496, 1500, 1506, 1507, 1511, 1626, 1763, 1789, 3015, 3027, 3034, 3042, 3048, 3056, 3064, 3072, 3084, 3089, 3100, 3101, 3115, 3116, 3147, 3149, 3180, 3609, 3751
Zero-point energy: 800 kJ/mol
Entropy at 298.15 K (vibrations below 60 cm^-1 counted as 60): 571.5 J/(mol K)
Rotational constants (GHz): 0.688, 0.274, 0.221

## COC(=O)[C@@H]1C[C@@H]2[C@@H]1SC[C@H](C(N)=O)C[C@H]2C, C12H19NO3S

Vibrational wavenumbers, cm⁻¹: 26, 41, 51, 62, 81, 92, 131, 138, 155, 175, 189, 202, 222, 237, 247, 258, 310, 325, 351, 385, 408, 426, 450, 496, 540, 576, 623, 630, 671, 710, 749, 808, 812, 845, 855, 881, 893, 923, 941, 953, 982, 989, 1004, 1028, 1051, 1065, 1087, 1097, 1107, 1130, 1140, 1174, 1185, 1198, 1205, 1213, 1235, 1246, 1251, 1255, 1264, 1280, 1292, 1299, 1325, 1339, 1348, 1381, 1393, 1414, 1421, 1427, 1471, 1478, 1480, 1496, 1500, 1503, 1507, 1509, 1626, 1764, 1789, 3012, 3025, 3041, 3044, 3050, 3051, 3060, 3064, 3070, 3090, 3096, 3100, 3111, 3115, 3144, 3147, 3180, 3608, 3750
Zero-point energy: 799 kJ/mol
Entropy at 298.15 K (vibrations below 60 cm^-1 counted as 60): 574.0 J/(mol K)
Rotational constants (GHz): 0.728, 0.267, 0.225

## COC(=O)[C@@H]1C[C@@H]2[C@H]1SC[C@H](C(N)=O)C[C@@H]2C, C12H19NO3S

Vibrational wavenumbers, cm⁻¹: 26, 31, 44, 66, 109, 128, 136, 156, 159, 179, 202, 238, 248, 256, 276, 295, 301, 319, 334, 353, 383, 408, 502, 559, 576, 613, 624, 668, 676, 714, 727, 764, 783, 803, 863, 879, 898, 920, 945, 964, 978, 994, 1002, 1026, 1051, 1069, 1088, 1098, 1108, 1126, 1159, 1185, 1189, 1193, 1206, 1210, 1220, 1224, 1243, 1263, 1278, 1281, 1298, 1315, 1339, 1356, 1371, 1384, 1389, 1396, 1410, 1420, 1467, 1480, 1484, 1496, 1497, 1506, 1507, 1508, 1626, 1758, 1785, 3005, 3028, 3042, 3050, 3053, 3064, 3066, 3073, 3087, 3097, 3102, 3107, 3111, 3115, 3132, 3149, 3181, 3570, 3718
Zero-point energy: 801 kJ/mol
Entropy at 298.15 K (vibrations below 60 cm^-1 counted as 60): 562.3 J/(mol K)
Rotational constants (GHz): 0.933, 0.221, 0.199

## COC(=O)[C@@H]1C[C@@H]2[C@@H](N[C@@](Cl)(C(=O)OC)[C@H]2F)[C@H]1Cl, C11H14Cl2FNO4

Vibrational wavenumbers, cm⁻¹: 22, 37, 56, 61, 73, 86, 97, 122, 146, 153, 154, 185, 194, 208, 223, 230, 273, 287, 313, 319, 333, 357, 380, 396, 444, 482, 520, 579, 641, 692, 744, 779, 789, 812, 835, 848, 867, 896, 908, 957, 975, 982, 1017, 1042, 1051, 1061, 1092, 1111, 1130, 1148, 1185, 1185, 1195, 1213, 1223, 1229, 1247, 1267, 1278, 1288, 1306, 1321, 1330, 1334, 1345, 1347, 1379, 1394, 1420, 1479, 1482, 1495, 1497, 1498, 1498, 1506, 1507, 1787, 1801, 3068, 3070, 3073, 3074, 3090, 3112, 3121, 3133, 3145, 3151, 3156, 3185, 3189, 3633
Zero-point energy: 666 kJ/mol
Entropy at 298.15 K (vibrations below 60 cm^-1 counted as 60): 604.1 J/(mol K)
Rotational constants (GHz): 0.631, 0.181, 0.175

## COC(=O)[C@@H]1C[C@@H]2[C@H](N[C@@](Cl)(C(=O)OC)[C@H]2F)[C@H]1Cl, C11H14Cl2FNO4

Vibrational wavenumbers, cm⁻¹: 23, 29, 44, 57, 77, 83, 106, 115, 148, 152, 156, 172, 194, 215, 239, 244, 258, 300, 322, 338, 347, 366, 374, 430, 472, 529, 579, 598, 631, 669, 698, 721, 771, 801, 829, 844, 854, 872, 931, 957, 999, 1013, 1049, 1057, 1087, 1090, 1114, 1142, 1156, 1170, 1185, 1186, 1202, 1208, 1223, 1228, 1244, 1254, 1258, 1269, 1295, 1306, 1321, 1338, 1360, 1377, 1398, 1431, 1437, 1448, 1481, 1482, 1497, 1497, 1507, 1508, 1510, 1793, 1807, 2984, 3040, 3068, 3069, 3074, 3111, 3125, 3131, 3135, 3152, 3154, 3184, 3188, 3575
Zero-point energy: 667 kJ/mol
Entropy at 298.15 K (vibrations below 60 cm^-1 counted as 60): 602.0 J/(mol K)
Rotational constants (GHz): 0.612, 0.163, 0.148

## COC(=O)[C@@H]1C[C@@H]2[C@H](N[C@](Cl)(C(=O)OC)[C@H]2F)[C@@H]1Cl, C11H14Cl2FNO4

Vibrational wavenumbers, cm⁻¹: 23, 44, 58, 58, 69, 92, 102, 115, 149, 154, 171, 190, 198, 203, 213, 231, 269, 298, 329, 348, 357, 383, 395, 461, 511, 545, 580, 609, 632, 675, 697, 739, 742, 777, 805, 816, 844, 922, 947, 951, 975, 1009, 1051, 1058, 1079, 1090, 1131, 1151, 1156, 1173, 1185, 1186, 1192, 1215, 1222, 1225, 1232, 1241, 1256, 1281, 1301, 1308, 1316, 1331, 1372, 1380, 1382, 1416, 1448, 1476, 1479, 1487, 1497, 1498, 1506, 1507, 1508, 1788, 1804, 2926, 3035, 3058, 3065, 3067, 3070, 3073, 3140, 3144, 3151, 3154, 3183, 3190, 3559
Zero-point energy: 666 kJ/mol
Entropy at 298.15 K (vibrations below 60 cm^-1 counted as 60): 598.9 J/(mol K)
Rotational constants (GHz): 0.778, 0.159, 0.155